Bonds broken and formed (computed, isolated molecules, 298.15 K, bond dissociation enthalpies in kcal/mol, from a machine-learned potential, ±0.6 kcal/mol)

O=C(O)c1ccc(Cc2ccccc2)[nH]1 + O → O=C(O)c1ccc(CO)[nH]1 + c1ccccc1: ΔH 15.4 kcal/mol
  broken: C-C in O=C(O)c1ccc(Cc2ccccc2)[nH]1 88.4, O-H in O 118.6
  formed: C-O in O=C(O)c1ccc(CO)[nH]1 79.0, C-H in c1ccccc1 112.6

COc1ccc(CP)cc1 + OO → COc1ccc(O)cc1 + OCP: ΔH -48.9 kcal/mol
  broken: C-C in COc1ccc(CP)cc1 99.7, O-O in OO 50.1
  formed: C-O in COc1ccc(O)cc1 110.8, C-O in OCP 87.9